Computed electron affinities of radicals (gas phase, 298.15 K, from a machine-learned potential, ±0.6 kcal/mol):

radical	anion	electron affinity (kcal/mol)
CS(=O)(=O)N1CCC(C[NH])CC1=O	CS(=O)(=O)N1CCC(C[NH-])CC1=O	35.2
CS(=O)(=O)N1CC[C](C(N)=O)CC1=O	CS(=O)(=O)N1CC[C-](C(N)=O)CC1=O	46.7
CS(=O)(=O)N1CCC(CN)[CH]C1=O	CS(=O)(=O)N1CCC(CN)[CH-]C1=O	53.5
CS(=O)(=O)N1CCC(CO)[CH]C1=O	CS(=O)(=O)N1CCC(CO)[CH-]C1=O	55.3
[CH2]S(=O)(=O)N1CCC(CN)CC1=O	[CH2-]S(=O)(=O)N1CCC(CN)CC1=O	57.7
[CH2]S(=O)(=O)N1CCC(CO)CC1=O	[CH2-]S(=O)(=O)N1CCC(CO)CC1=O	58.1
[CH2]S(=O)(=O)N1CCC(C(N)=O)CC1=O	[CH2-]S(=O)(=O)N1CCC(C(N)=O)CC1=O	59.2
[CH2]S(=O)(=O)N1CCC(Cl)CC1=O	[CH2-]S(=O)(=O)N1CCC(Cl)CC1=O	60.2
CS(=O)(=O)N1CCC(C(N)=O)[CH]C1=O	CS(=O)(=O)N1CCC(C(N)=O)[CH-]C1=O	62.6
CS(=O)(=O)N1CCC(C[O])CC1=O	CS(=O)(=O)N1CCC(C[O-])CC1=O	64.9
CS(=O)(=O)N1CCC(C([NH])=O)CC1=O	CS(=O)(=O)N1CCC(C([NH-])=O)CC1=O	85.2